Conformers of COC[C@@H](O)CBr, calculated (isolated molecules, atoms numbered as in the SMILES, hydrogens last, from a machine-learned potential, ±0.4 kJ/mol)

conformer  shape                                                                                                    energy above the lowest (kJ/mol)
1          C1-O2-C3-C4 177°; O2-C3-C4-O5 -56°; C3-C4-O5-H14 41°; C3-C4-C6-Br7 67°; hydrogen bond O5-H···O2 2.19 Å   0.00
2          C1-O2-C3-C4 -176°; O2-C3-C4-O5 56°; C3-C4-O5-H14 -43°; C3-C4-C6-Br7 67°; hydrogen bond O5-H···O2 2.19 Å  2.57
3          C1-O2-C3-C4 -178°; O2-C3-C4-O5 178°; C3-C4-O5-H14 176°; C3-C4-C6-Br7 -180°                               2.99
4          C1-O2-C3-C4 82°; O2-C3-C4-O5 51°; C3-C4-O5-H14 -34°; C3-C4-C6-Br7 70°; hydrogen bond O5-H···O2 2.16 Å    6.77
5          C1-O2-C3-C4 -82°; O2-C3-C4-O5 177°; C3-C4-O5-H14 175°; C3-C4-C6-Br7 179°                                 8.13